Electron affinities of radicals (calculated, isolated molecules, 298.15 K, ±0.5 kcal/mol):

radical	anion	electron affinity (kcal/mol)
CS[C]1CC(C2CC2)OC1=O	CS[C-]1CC(C2CC2)OC1=O	42.0